Calculated tautomeric equilibria (isolated molecules, 298.15 K, machine-learned potential, ±0.4 kcal/mol):

| tautomer A | tautomer B | ΔH (A to B) (kcal/mol) | ΔG (A to B) (kcal/mol) | B at equilibrium (%) |
| --- | --- | --- | --- | --- |
| CCN=C(O)OCCl | CCNC(=O)OCCl | -19.4 | -19.7 | >99 |
| CCN=C(O)OCO | CCNC(=O)OCO | -18.7 | -19.0 | >99 |
| CCOC(O)=NC | CCOC(=O)NC | -19.0 | -19.1 | >99 |
| CCOC(O)=NCBr | CCOC(=O)NCBr | -18.6 | -18.8 | >99 |